Computed bond lengths and angles (isolated molecules, atoms numbered as in the SMILES, hydrogens last)

O/N=C\c1cc(O)cnn1:

bond	length (Å)
O1-N2	1.359
N2=C3	1.289
C3-C4	1.463
C4:C5	1.398
C5:C6	1.374
C6-O7	1.347
C6:C8	1.401
C8:N9	1.323
N9:N10	1.326
N10:C4	1.341

angle	value (degrees)
O1-N2-C3	118.6
N2-C3-C4	129.5
C3-C4-C5	119.6
C3-C4-N10	117.8
C5-C4-N10	122.6
C4-C5-C6	117.0
C5-C6-O7	119.7
C5-C6-C8	117.4
O7-C6-C8	122.9
C6-C8-N9	123.3
C8-N9-N10	119.5
N9-N10-C4	120.3

COc1ccc([C@@H]2N[C@@H]2S)cc1:

bond	length (Å)
C1-O2	1.414
O2-C3	1.359
C3:C4	1.397
C4:C5	1.382
C5:C6	1.399
C6-C7	1.485
C7-N8	1.470
N8-C9	1.460
C9-S10	1.780
C6:C11	1.388
C11:C12	1.396
C12:C3	1.391
C9-C7	1.490

angle	value (degrees)
C1-O2-C3	116.8
O2-C3-C4	115.7
O2-C3-C12	124.5
C4-C3-C12	119.8
C3-C4-C5	120.0
C4-C5-C6	121.0
C5-C6-C7	119.6
C5-C6-C11	118.6
C7-C6-C11	121.9
C6-C7-N8	117.4
C6-C7-C9	122.5
N8-C7-C9	59.1
C7-N8-C9	61.1
N8-C9-S10	120.0

C[C@@H](CC(=O)NC(F)(F)F)C1CCCCCC1:

bond	length (Å)
C1-C2	1.525
C2-C3	1.528
C3-C4	1.510
C4=O5	1.210
C4-N6	1.389
N6-C7	1.399
C7-F8	1.339
C7-F9	1.330
C7-F10	1.336
C2-C11	1.541
C11-C12	1.535
C12-C13	1.529
C13-C14	1.526
C14-C15	1.528
C15-C16	1.531
C16-C17	1.529
C17-C11	1.532

angle	value (degrees)
C1-C2-C3	109.3
C1-C2-C11	113.4
C3-C2-C11	111.2
C2-C3-C4	111.8
C3-C4-O5	123.4
C3-C4-N6	118.2
O5-C4-N6	118.5
C4-N6-C7	128.1
N6-C7-F8	113.2
N6-C7-F9	108.4
N6-C7-F10	113.0
F8-C7-F9	107.7
F8-C7-F10	106.2
F9-C7-F10	108.1

C#C[C@@H](N)[C@]1(Cl)CS[C@@](OCC)(OC(F)(F)F)C[C@@H]1N(C)C:

bond	length (Å)
C1#C2	1.205
C2-C3	1.466
C3-N4	1.466
C3-C5	1.548
C5-Cl6	1.807
C5-C7	1.526
C7-S8	1.796
S8-C9	1.830
C9-O10	1.376
O10-C11	1.431
C11-C12	1.508
C9-O13	1.458
O13-C14	1.341
C14-F15	1.333
C14-F16	1.324
C14-F17	1.342
C9-C18	1.524
C18-C19	1.531
C19-N20	1.474
N20-C21	1.458
N20-C22	1.460
C19-C5	1.567

angle	value (degrees)
C1-C2-C3	177.7
C2-C3-N4	109.4
C2-C3-C5	111.2
N4-C3-C5	109.1
C3-C5-Cl6	106.8
C3-C5-C7	109.8
C3-C5-C19	112.1
Cl6-C5-C7	107.0
Cl6-C5-C19	109.3
C7-C5-C19	111.6
C5-C7-S8	112.6
C7-S8-C9	96.4
S8-C9-O10	114.5
S8-C9-O13	100.2

Oc1ccsc1:

bond	length (Å)
O1-C2	1.362
C2:C3	1.421
C3:C4	1.363
C4:S5	1.710
S5:C6	1.715
C6:C2	1.366

angle	value (degrees)
O1-C2-C3	119.7
O1-C2-C6	127.1
C3-C2-C6	113.2
C2-C3-C4	111.7
C3-C4-S5	112.1
C4-S5-C6	92.0
S5-C6-C2	110.9

COC[P@@H]C1CC1:

bond	length (Å)
C1-O2	1.411
O2-C3	1.411
C3-P4	1.840
P4-C5	1.811
C5-C6	1.511
C6-C7	1.496
C7-C5	1.509

angle	value (degrees)
C1-O2-C3	111.4
O2-C3-P4	112.1
C3-P4-C5	99.9
P4-C5-C6	116.9
P4-C5-C7	117.9
C6-C5-C7	59.4
C5-C6-C7	60.2
C6-C7-C5	60.4